Computed conformers of OC[C@@H]1CC[C@@H]1c1ccccc1 (gas phase, atoms numbered as in the SMILES, hydrogens last, ±0.1 kcal/mol)

conformer: shape, ΔE (kcal/mol)
1: H13-O1-C2-C3 -65°; O1-C2-C3-C4 177°; C5-C6-C7-C8 -20°, 0.00
2: H13-O1-C2-C3 -73°; O1-C2-C3-C4 173°; C5-C6-C7-C8 154°, 0.58
3: H13-O1-C2-C3 -172°; O1-C2-C3-C4 -179°; C5-C6-C7-C8 -12°, 1.49
4: H13-O1-C2-C3 -179°; O1-C2-C3-C4 -70°; C5-C6-C7-C8 -167°, 1.55
5: H13-O1-C2-C3 58°; O1-C2-C3-C4 -73°; C5-C6-C7-C8 -165°, 1.62